Vibrations (computed, gas phase, harmonic):

C=C(C)C(=N)Cc1ccncc1, C10H12N2

Harmonic vibrations (cm^-1): 28, 42, 77, 81, 186, 222, 257, 328, 341, 354, 383, 463, 510, 555, 570, 618, 678, 708, 746, 786, 827, 884, 887, 902, 930, 941, 982, 991, 1005, 1008, 1014, 1058, 1074, 1092, 1106, 1192, 1239, 1247, 1266, 1277, 1324, 1371, 1410, 1436, 1446, 1449, 1478, 1482, 1499, 1533, 1611, 1648, 1654, 1688, 3046, 3051, 3091, 3123, 3138, 3158, 3172, 3173, 3190, 3192, 3245, 3448
Zero-point energy: 526 kJ/mol
Entropy at 298.15 K (vibrations below 60 cm^-1 counted as 60): 440.0 J/(mol K)
Rotational constants (GHz): 2.637, 0.449, 0.441

CN(C)[C@@H]1C[C@H](C(F)(F)F)CO1, C7H12F3NO

Harmonic vibrations (cm^-1): 31, 62, 97, 154, 180, 213, 245, 266, 280, 301, 335, 392, 420, 483, 491, 577, 583, 597, 707, 708, 810, 856, 916, 938, 969, 1020, 1066, 1073, 1095, 1118, 1122, 1126, 1159, 1192, 1206, 1214, 1252, 1274, 1300, 1306, 1320, 1336, 1355, 1387, 1430, 1439, 1445, 1478, 1490, 1500, 1507, 1518, 1532, 1535, 2987, 2989, 3022, 3080, 3085, 3089, 3090, 3099, 3126, 3126, 3131, 3151
Zero-point energy: 517 kJ/mol
Entropy at 298.15 K (vibrations below 60 cm^-1 counted as 60): 444.4 J/(mol K)
Rotational constants (GHz): 2.085, 0.508, 0.493

C=C(C)C[C@@H](CN)CC(=O)O, C8H15NO2

Harmonic vibrations (cm^-1): 52, 65, 82, 104, 156, 164, 195, 220, 281, 335, 342, 364, 400, 442, 454, 540, 591, 597, 717, 746, 803, 852, 871, 896, 919, 932, 955, 994, 1011, 1017, 1025, 1062, 1066, 1094, 1141, 1169, 1216, 1260, 1271, 1317, 1326, 1352, 1361, 1391, 1398, 1418, 1428, 1452, 1476, 1486, 1492, 1497, 1503, 1511, 1657, 1701, 1815, 3022, 3027, 3029, 3036, 3044, 3083, 3086, 3088, 3121, 3128, 3135, 3205, 3224, 3496, 3582
Zero-point energy: 600 kJ/mol
Entropy at 298.15 K (vibrations below 60 cm^-1 counted as 60): 454.1 J/(mol K)
Rotational constants (GHz): 1.657, 0.677, 0.625